## Bonds broken and formed, calculated (isolated molecules, 298.15 K, bond dissociation enthalpies in kcal/mol, from a machine-learned potential, ±0.5 kcal/mol)

CCC1CCCCC1C(C)(C)C + F (hydrogen fluoride) -> CF (fluoromethane) + CC1CCCCC1C(C)(C)C
Broken: C-C in CCC1CCCCC1C(C)(C)C 87.3, F-H in F (hydrogen fluoride) 136.3
Formed: C-F in CF (fluoromethane) 110.3, C-H in CC1CCCCC1C(C)(C)C 100.3
ΔH = 223.6 - 210.6 = 13.0 kcal/mol

CSCC=CN[N+](=O)[O-] + C (methane) -> CC=CCSC + N[N+](=O)[O-]
Broken: C-N in CSCC=CN[N+](=O)[O-] 104.4, C-H in C (methane) 104.7
Formed: C-C in CC=CCSC 101.9, N-H in N[N+](=O)[O-] 106.0
ΔH = 209.1 - 207.9 = 1.2 kcal/mol